# Geometry, calculated (gas phase, Å, at the energy minimum)

42
C18H18ClFN2O2
C -3.54 -3.93 1.18
H 2.50 -0.66 -1.41
O 0.86 -1.50 0.19
N -1.20 -0.84 2.76
C 2.59 1.27 1.25
C 3.44 0.53 0.18
H 2.79 3.09 -0.69
C 0.62 2.61 -2.30
H -4.02 -4.63 1.85
C 0.46 -0.37 0.13
H 1.09 4.62 -1.64
C -2.75 -2.88 1.68
C 1.12 0.80 -0.58
H 2.83 1.00 -1.86
F -1.72 -1.30 -1.42
H 1.56 2.50 -2.84
H 0.14 0.51 -2.48
C -3.06 -3.16 -1.07
C 0.79 3.66 -1.21
H 0.56 2.06 1.11
H -3.02 -3.35 3.79
H 2.21 0.56 1.99
H 4.32 1.11 -0.08
N -1.83 -1.72 3.59
C -2.29 -2.14 -0.56
H 3.78 -0.43 0.56
C 2.51 0.36 -1.04
C -3.68 -4.05 -0.18
H -0.82 1.38 -1.30
H 3.17 2.02 1.80
C -2.11 -1.97 0.82
C 1.43 1.89 0.48
Cl -4.64 -5.33 -0.84
O -0.71 0.01 0.74
C 1.83 3.20 -0.19
C -2.55 -2.68 3.08
H -0.13 2.94 -3.02
H 1.97 3.96 0.59
H -0.17 3.83 -0.70
H -3.18 -3.26 -2.14
C -1.34 -0.97 1.47
C 0.19 1.28 -1.70

Structure: O=C(Oc1nncc2cc(Cl)cc(F)c12)[C@@]12CCCC[C@@H]1CCC2

43
C16H20O5S2
H -2.10 1.49 0.46
H -1.97 -4.93 -0.46
C -2.54 -3.82 1.29
C -0.86 -2.33 2.18
O 0.14 3.11 1.94
C -1.41 -0.71 -1.27
C 0.45 5.36 0.63
H -1.86 2.70 -0.79
H -0.44 5.56 1.23
C -1.67 -4.20 0.27
H 0.54 1.90 -0.99
H 4.94 -1.05 -2.27
O 0.30 4.12 -0.07
C 0.16 3.05 0.73
S 0.38 -0.94 -1.64
C 4.51 -0.26 -1.67
C -1.89 0.70 -1.53
H -1.86 -2.46 -1.94
O 3.24 -0.75 -1.23
C 2.55 0.10 -0.47
H 0.57 6.11 -0.14
S 1.60 -1.94 1.00
H -1.59 -1.01 -0.24
H 1.08 0.90 1.54
H -1.49 1.02 -2.50
C -1.53 1.71 -0.45
H -3.52 -4.26 1.35
C -2.13 -2.90 2.25
C -0.00 -2.68 1.14
H 5.14 -0.03 -0.82
C -0.04 1.79 -0.08
C 1.19 -0.48 -0.07
H 4.37 0.64 -2.27
H -0.43 0.09 1.21
C -0.40 -3.63 0.20
H 0.29 -3.91 -0.59
H -0.54 -1.62 2.93
O -2.09 -1.55 -2.16
C 0.43 0.57 0.73
O 2.94 1.19 -0.15
H -2.98 0.66 -1.63
H 1.32 5.33 1.27
H -2.80 -2.63 3.06

Structure: COC(=O)[C@@H]1CC[C@@H](O)S[C@@](Sc2ccccc2)(C(=O)OC)C1

43
C16H20O5S2
H -0.67 -0.99 -1.92
C 0.49 2.92 3.86
H -0.33 -0.37 4.05
C 0.46 -4.79 0.17
C 1.75 1.63 2.27
O 1.71 0.86 -2.92
H 1.84 -0.38 -5.19
H 0.97 1.15 -5.40
C 1.44 2.85 2.85
H -0.88 1.81 5.10
H -0.10 -4.93 -0.75
H 1.52 -4.93 -0.02
H -1.71 1.19 -2.73
S -1.44 -1.13 1.10
C 0.85 0.08 -5.26
C -1.32 1.05 -1.72
H 1.68 -0.16 -0.74
C -0.15 1.76 4.30
C 0.30 -1.12 0.52
O 0.22 -3.48 0.71
H 1.95 3.74 2.52
C -0.21 -0.01 -1.74
H 2.49 1.56 1.49
C 1.10 0.47 2.69
H -1.31 1.48 2.05
H -2.99 -0.22 -1.20
H 0.28 -0.36 -6.07
O -1.53 1.62 1.12
C 0.57 -2.49 -0.11
C 0.15 0.53 3.72
H -0.89 2.00 -1.40
H -3.23 1.50 -0.88
C -2.50 0.69 -0.83
C 0.67 0.27 -2.94
C -2.20 0.48 0.64
H 0.25 3.87 4.31
H 0.55 0.94 0.03
O 0.10 -0.19 -4.07
H -3.16 0.34 1.16
C 0.64 -0.02 -0.47
O 1.06 -2.64 -1.20
S 1.47 -1.10 1.96
H 0.11 -5.48 0.94

Structure: COC(=O)[C@@H]1CC[C@H](O)S[C@@](Sc2ccccc2)(C(=O)OC)C1

43
C16H20O5S2
O -3.02 -2.01 0.34
H -4.68 2.24 -2.34
H 1.51 2.28 -1.22
H 4.58 -1.99 -0.10
C -0.12 -2.36 0.30
H 3.83 1.89 -0.44
H -3.67 -1.33 0.14
C -3.83 1.81 -2.86
H -0.46 -2.08 2.41
H 2.41 1.63 3.60
C -1.01 -2.42 1.54
O 2.63 -1.50 -0.15
H 3.78 -2.36 -1.65
C -2.30 -1.61 1.47
C -0.71 -0.17 -0.88
C 1.72 2.13 -0.17
H -4.11 0.83 -3.24
O -3.97 0.37 -0.69
C 1.62 -1.05 -0.90
S -2.06 0.20 1.61
H 4.27 1.55 1.98
C -2.92 0.92 -0.91
O 1.74 -0.78 -2.07
H -2.86 -1.80 2.39
C 0.35 -0.94 -0.08
H 0.76 -2.97 0.51
C 3.26 1.72 1.63
H -0.23 0.44 -1.65
H -0.63 -2.81 -0.55
H 0.10 2.03 2.81
H -3.50 2.45 -3.66
C 0.92 1.99 2.11
C 0.66 2.16 0.75
H 0.62 -0.41 0.83
C -1.64 0.76 -0.07
H -1.34 -0.89 -1.40
C 3.02 1.91 0.28
C 2.22 1.77 2.55
C 3.87 -1.64 -0.84
H 4.18 -0.68 -1.25
H -1.29 -3.46 1.70
O -2.71 1.69 -1.97
S -0.98 2.47 0.15

Structure: COC(=O)[C@@H]1CC[C@H](O)S[C@](Sc2ccccc2)(C(=O)OC)C1

20
C4H13OPSi
H 2.49 -0.99 -0.81
C 2.87 -0.17 1.63
O 1.64 -0.31 0.96
H -2.03 -0.71 1.07
H 2.22 0.75 -0.73
H -3.01 -0.51 -1.33
H -0.40 -1.82 -0.99
H -2.68 0.80 -2.48
H -3.68 1.10 -1.06
H 3.57 -0.96 1.33
H 2.67 -0.24 2.69
C -2.82 0.55 -1.42
H 3.33 0.80 1.41
P -1.32 1.09 -0.47
Si 0.10 -0.44 -1.25
H -2.48 0.90 1.66
C 1.79 -0.23 -0.45
H -0.81 0.35 1.79
C -1.70 0.32 1.17
H 0.25 -0.26 -2.71

Structure: COC[SiH2]P(C)C

28
C11H15NO
O -0.34 2.70 0.08
H -2.15 0.10 3.24
H 2.91 1.00 0.06
C -1.67 -0.49 2.47
H -2.27 -2.03 0.99
C 0.84 0.66 0.66
H 2.65 0.19 -2.27
H 0.36 -0.32 -3.14
H -1.46 -0.82 -1.48
H -0.05 -1.25 0.48
C 0.61 2.15 0.58
H -0.97 0.88 -1.49
H -0.85 -1.10 2.82
C 2.08 0.33 -0.20
C 0.59 -0.46 -2.08
H 1.43 2.75 1.02
C -0.35 -0.21 0.26
H -2.02 1.04 0.93
C -0.64 -0.13 -1.24
H 2.41 -0.68 0.03
H 1.49 1.47 -1.94
C -2.53 -1.06 1.37
C -1.58 0.07 1.08
C 1.77 0.44 -1.69
H -3.59 -0.84 1.39
N 1.26 -2.98 -1.74
C 0.97 -1.87 -1.91
H 1.10 0.46 1.70

Structure: N#C[C@@H]1CC[C@@H](C=O)[C@@H](C2CC2)C1